Reaction energies, calculated (isolated molecules, 298.15 K, ±0.04 eV):

reaction	heat of reaction (eV)	Gibbs energy of reaction (eV)
COC(=O)COC(=O)c1cccc(S)c1 + chlorine, ClCl -> COC(=O)C(Cl)OC(=O)c1cccc(S)c1 + hydrogen chloride, Cl	-1.087	-1.061
COC(=O)COC(=O)c1cccc(S)c1 + chlorine, ClCl -> O=C(COC(=O)c1cccc(S)c1)OCCl + hydrogen chloride, Cl	-1.207	-1.171
COC(=O)COC(=O)c1cccc(SC)c1 + chlorine, ClCl -> COC(=O)COC(=O)c1cc(SC)ccc1Cl + hydrogen chloride, Cl	-1.062	-1.039
COC(=O)COC(=O)c1cccc(SC)c1 + methane, C -> COC(=O)COC=O + CSc1cccc(C)c1	0.496	0.320
COC(=O)c1cccc(C(=O)OCC(C)(C)C)c1 + methane, C -> neopentane, CC(C)(C)C + COC(=O)c1cccc(C(=O)OC)c1	0.248	0.209
COC(=O)c1cccc(C(=O)OCC(C)(C)C)c1 + chlorine, ClCl -> COC(=O)c1cccc(C(=O)OCC(C)(C)C)c1Cl + hydrogen chloride, Cl	-0.792	-0.766
COC(=O)c1cccc(C(=O)OCC(C)C)c1 + water, O -> CC(C)CO + COC(=O)c1cccc(C(=O)O)c1	0.230	0.144
COC(=O)c1cccc(C(=O)OCC(C)C)c1 + methane, C -> isobutane, CC(C)C + COC(=O)c1cccc(C(=O)OC)c1	0.248	0.185
COC(=O)c1cccc(C(=O)OCC(N)=O)c1 + chlorine, ClCl -> COC(=O)c1cc(C(=O)OCC(N)=O)ccc1Cl + hydrogen chloride, Cl	-1.031	-0.998
COC(=O)c1cccc(C(=O)OCC(N)=O)c1 + water, O -> COC(=O)c1cccc(C(=O)OCC(=O)O)c1 + ammonia, N	0.089	0.087
COC(=O)c1cccc(C(=O)OCC2CC2)c1 + water, O -> methanol, CO + O=C(O)c1cccc(C(=O)OCC2CC2)c1	0.217	0.163
COC(=O)c1cccc(C(=O)OCC2CC2)c1 + hydrogen, [H][H] -> CCCCOC(=O)c1cccc(C(=O)OC)c1	-1.560	-1.221
COC(=O)c1cccc(C(=O)OCC=O)c1 + methane, C -> COC(=O)c1cccc(C)c1 + O=CCOC=O	0.424	0.284
COC(=O)c1cccc(C(=O)OCC=O)c1 + water, O -> COC(=O)c1cccc(C(=O)O)c1 + O=CCO	0.027	-0.045
COC(=O)c1cccc(C(=O)OCCl)c1 + methane, C -> methyl formate, COC=O + Cc1cccc(C(=O)OCCl)c1	0.453	0.308
COC(=O)c1cccc(C(=O)OCCl)c1 + water, O -> COC(=O)c1cccc(C(=O)O)c1 + OCCl	0.023	-0.053